Bond dissociation enthalpies, calculated (isolated molecules, 298.15 K, machine-learned potential, ±0.5 kcal/mol)

**COCC=COCC(F)F**

{"bond": "C-F", "radicals_formed": "COCC=COC[CH]F + fluorine atom ([F])", "bond_dissociation_enthalpy_kcal_per_mol": 120.5}
{"bond": "C-H", "radicals_formed": "COC[C]=COCC(F)F + hydrogen atom ([H])", "bond_dissociation_enthalpy_kcal_per_mol": 110.8}
{"bond": "C-H", "radicals_formed": "COCC=[C]OCC(F)F + hydrogen atom ([H])", "bond_dissociation_enthalpy_kcal_per_mol": 109.3}
{"bond": "C-H", "radicals_formed": "COCC=COC[C](F)F + hydrogen atom ([H])", "bond_dissociation_enthalpy_kcal_per_mol": 102.6}
{"bond": "C-O", "radicals_formed": "[CH]=CCOC + [O]CC(F)F", "bond_dissociation_enthalpy_kcal_per_mol": 101.2}
{"bond": "C-C", "radicals_formed": "[CH2]OC + [CH]=COCC(F)F", "bond_dissociation_enthalpy_kcal_per_mol": 98.3}
{"bond": "C-H", "radicals_formed": "COCC=CO[CH]C(F)F + hydrogen atom ([H])", "bond_dissociation_enthalpy_kcal_per_mol": 98.0}
{"bond": "C-H", "radicals_formed": "[CH2]OCC=COCC(F)F + hydrogen atom ([H])", "bond_dissociation_enthalpy_kcal_per_mol": 96.2}
{"bond": "C-C", "radicals_formed": "[CH2]OC=CCOC + F[CH]F", "bond_dissociation_enthalpy_kcal_per_mol": 91.9}
{"bond": "C-O", "radicals_formed": "methyl radical ([CH3]) + [O]CC=COCC(F)F", "bond_dissociation_enthalpy_kcal_per_mol": 84.3}
{"bond": "C-H", "radicals_formed": "CO[CH]C=COCC(F)F + hydrogen atom ([H])", "bond_dissociation_enthalpy_kcal_per_mol": 82.5}
{"bond": "C-O", "radicals_formed": "methoxy radical (C[O]) + [CH2]C=COCC(F)F", "bond_dissociation_enthalpy_kcal_per_mol": 70.4}
{"bond": "C-O", "radicals_formed": "COCC=C[O] + [CH2]C(F)F", "bond_dissociation_enthalpy_kcal_per_mol": 63.8}

**CCc1cscc1C(C)C**

{"bond": "C-H", "radicals_formed": "CCc1[c]scc1C(C)C + hydrogen atom ([H])", "bond_dissociation_enthalpy_kcal_per_mol": 117.5}
{"bond": "C-H", "radicals_formed": "CCc1cs[c]c1C(C)C + hydrogen atom ([H])", "bond_dissociation_enthalpy_kcal_per_mol": 116.9}
{"bond": "C-C", "radicals_formed": "ethyl radical ([CH2]C) + CC(C)c1[c]csc1", "bond_dissociation_enthalpy_kcal_per_mol": 103.5}
{"bond": "C-C", "radicals_formed": "CCc1[c]csc1 + isopropyl radical (C[CH]C)", "bond_dissociation_enthalpy_kcal_per_mol": 102.6}
{"bond": "C-H", "radicals_formed": "[CH2]C(C)c1cscc1CC + hydrogen atom ([H])", "bond_dissociation_enthalpy_kcal_per_mol": 101.2}
{"bond": "C-H", "radicals_formed": "[CH2]Cc1cscc1C(C)C + hydrogen atom ([H])", "bond_dissociation_enthalpy_kcal_per_mol": 100.9}
{"bond": "C-H", "radicals_formed": "CCc1cscc1[C](C)C + hydrogen atom ([H])", "bond_dissociation_enthalpy_kcal_per_mol": 89.2}
{"bond": "C-H", "radicals_formed": "C[CH]c1cscc1C(C)C + hydrogen atom ([H])", "bond_dissociation_enthalpy_kcal_per_mol": 86.5}
{"bond": "C-C", "radicals_formed": "methyl radical ([CH3]) + [CH2]c1cscc1C(C)C", "bond_dissociation_enthalpy_kcal_per_mol": 76.8}
{"bond": "C-C", "radicals_formed": "C[CH]c1cscc1CC + methyl radical ([CH3])", "bond_dissociation_enthalpy_kcal_per_mol": 75.5}

**COC(=O)C1CCCNN(C(F)F)C1**

{"bond": "C-F", "radicals_formed": "COC(=O)C1CCCNN([CH]F)C1 + fluorine atom ([F])", "bond_dissociation_enthalpy_kcal_per_mol": 121.0}
{"bond": "C-H", "radicals_formed": "COC(=O)C1CCCNN([C](F)F)C1 + hydrogen atom ([H])", "bond_dissociation_enthalpy_kcal_per_mol": 101.7}
{"bond": "C-H", "radicals_formed": "[CH2]OC(=O)C1CCCNN(C(F)F)C1 + hydrogen atom ([H])", "bond_dissociation_enthalpy_kcal_per_mol": 100.8}
{"bond": "C-O", "radicals_formed": "methoxy radical (C[O]) + O=[C]C1CCCNN(C(F)F)C1", "bond_dissociation_enthalpy_kcal_per_mol": 99.6}
{"bond": "C-H", "radicals_formed": "COC(=O)C1[CH]CCNN(C(F)F)C1 + hydrogen atom ([H])", "bond_dissociation_enthalpy_kcal_per_mol": 97.6}
{"bond": "C-H", "radicals_formed": "COC(=O)C1CC[CH]NN(C(F)F)C1 + hydrogen atom ([H])", "bond_dissociation_enthalpy_kcal_per_mol": 96.7}
{"bond": "C-H", "radicals_formed": "COC(=O)C1C[CH]CNN(C(F)F)C1 + hydrogen atom ([H])", "bond_dissociation_enthalpy_kcal_per_mol": 96.6}
{"bond": "C-H", "radicals_formed": "COC(=O)C1[CH]N(C(F)F)NCCC1 + hydrogen atom ([H])", "bond_dissociation_enthalpy_kcal_per_mol": 94.4}
{"bond": "C-H", "radicals_formed": "COC(=O)[C]1CCCNN(C(F)F)C1 + hydrogen atom ([H])", "bond_dissociation_enthalpy_kcal_per_mol": 91.0}
{"bond": "C-C", "radicals_formed": "CO[C]=O + FC(F)N1C[CH]CCCN1", "bond_dissociation_enthalpy_kcal_per_mol": 89.1}
{"bond": "C-O", "radicals_formed": "methyl radical ([CH3]) + [O]C(=O)C1CCCNN(C(F)F)C1", "bond_dissociation_enthalpy_kcal_per_mol": 87.1}
{"bond": "N-H", "radicals_formed": "COC(=O)C1CCC[N]N(C(F)F)C1 + hydrogen atom ([H])", "bond_dissociation_enthalpy_kcal_per_mol": 84.0}
{"bond": "C-N", "radicals_formed": "COC(=O)C1CCCN[N]C1 + F[CH]F", "bond_dissociation_enthalpy_kcal_per_mol": 81.3}

**CSC=Cc1cccc(C)c1**

{"bond": "C-C", "radicals_formed": "[CH]=CSC + Cc1c[c]ccc1", "bond_dissociation_enthalpy_kcal_per_mol": 116.8}
{"bond": "C-H", "radicals_formed": "CSC=Cc1cc[c]c(C)c1 + hydrogen atom ([H])", "bond_dissociation_enthalpy_kcal_per_mol": 112.9}
{"bond": "C-H", "radicals_formed": "CSC=Cc1c[c]cc(C)c1 + hydrogen atom ([H])", "bond_dissociation_enthalpy_kcal_per_mol": 112.4}
{"bond": "C-H", "radicals_formed": "CSC=Cc1[c]ccc(C)c1 + hydrogen atom ([H])", "bond_dissociation_enthalpy_kcal_per_mol": 110.8}
{"bond": "C-H", "radicals_formed": "CSC=Cc1[c]c(C)ccc1 + hydrogen atom ([H])", "bond_dissociation_enthalpy_kcal_per_mol": 110.1}
{"bond": "C-H", "radicals_formed": "CSC=[C]c1cccc(C)c1 + hydrogen atom ([H])", "bond_dissociation_enthalpy_kcal_per_mol": 104.0}
{"bond": "C-C", "radicals_formed": "CSC=Cc1c[c]ccc1 + methyl radical ([CH3])", "bond_dissociation_enthalpy_kcal_per_mol": 103.0}
{"bond": "C-H", "radicals_formed": "CS[C]=Cc1cccc(C)c1 + hydrogen atom ([H])", "bond_dissociation_enthalpy_kcal_per_mol": 102.3}
{"bond": "C-H", "radicals_formed": "[CH2]SC=Cc1cccc(C)c1 + hydrogen atom ([H])", "bond_dissociation_enthalpy_kcal_per_mol": 93.7}
{"bond": "C-H", "radicals_formed": "[CH2]c1cccc(C=CSC)c1 + hydrogen atom ([H])", "bond_dissociation_enthalpy_kcal_per_mol": 89.5}
{"bond": "C-S", "radicals_formed": "C[S] + [CH]=Cc1cccc(C)c1", "bond_dissociation_enthalpy_kcal_per_mol": 85.1}
{"bond": "C-S", "radicals_formed": "methyl radical ([CH3]) + Cc1cccc(C=C[S])c1", "bond_dissociation_enthalpy_kcal_per_mol": 63.5}

**C#Cc1c(C#N)cccc1SC**

{"bond": "C-C", "radicals_formed": "[C]#C + CSc1[c]c(C#N)ccc1", "bond_dissociation_enthalpy_kcal_per_mol": 138.2}
{"bond": "C-H", "radicals_formed": "[C]#Cc1c(C#N)cccc1SC + hydrogen atom ([H])", "bond_dissociation_enthalpy_kcal_per_mol": 132.6}
{"bond": "C-C", "radicals_formed": "C#Cc1[c]cccc1SC + [C]#N", "bond_dissociation_enthalpy_kcal_per_mol": 132.0}
{"bond": "C-H", "radicals_formed": "C#Cc1c(C#N)[c]ccc1SC + hydrogen atom ([H])", "bond_dissociation_enthalpy_kcal_per_mol": 114.8}
{"bond": "C-H", "radicals_formed": "C#Cc1c(SC)[c]ccc1C#N + hydrogen atom ([H])", "bond_dissociation_enthalpy_kcal_per_mol": 113.7}
{"bond": "C-H", "radicals_formed": "C#Cc1c(C#N)c[c]cc1SC + hydrogen atom ([H])", "bond_dissociation_enthalpy_kcal_per_mol": 113.5}
{"bond": "C-H", "radicals_formed": "C#Cc1c(C#N)cccc1S[CH2] + hydrogen atom ([H])", "bond_dissociation_enthalpy_kcal_per_mol": 95.3}
{"bond": "C-S", "radicals_formed": "C#Cc1[c]cccc1C#N + C[S]", "bond_dissociation_enthalpy_kcal_per_mol": 86.8}
{"bond": "C-S", "radicals_formed": "C#Cc1c([S])cccc1C#N + methyl radical ([CH3])", "bond_dissociation_enthalpy_kcal_per_mol": 68.7}